# Geometry (calculated, isolated molecules, Å, at the energy minimum)

39
C13H18F3NO3S
H 0.149 0.354 -2.113
H 1.413 -2.146 -1.325
F -1.261 3.414 2.074
O 2.543 -0.109 0.808
C 1.410 -2.139 0.867
H 2.848 -2.855 -0.584
H -2.799 1.784 0.824
H -1.082 -1.753 -1.652
C -1.655 -0.898 -2.001
H 3.889 -0.779 -0.620
H -2.582 1.712 -2.298
C -1.660 0.051 0.465
H 2.421 0.013 -1.220
H 0.585 3.499 0.098
H 0.481 0.204 0.477
H -1.816 3.205 -0.696
O -0.949 -2.568 0.901
C -0.872 0.343 -2.488
C 2.813 -0.683 -0.481
N -0.297 -0.440 0.504
F 0.158 1.802 2.174
H -0.852 0.530 -3.559
H 1.710 -0.712 2.532
H 1.442 -3.137 1.291
H -3.403 -0.145 -0.799
H 3.953 -1.216 2.560
C -1.833 1.246 -1.663
C -2.327 -0.029 -0.924
C 2.236 -1.161 1.689
C -1.138 2.078 2.003
C -1.313 2.246 -0.605
C -1.733 1.561 0.716
H -2.380 -1.238 -2.737
O 3.387 -1.847 2.108
C 2.118 -2.055 -0.501
C -0.054 -1.747 0.775
F -1.785 1.564 3.056
H -2.230 -0.515 1.199
S 0.464 2.565 -0.852
SMILES: O=C(N[C@@H]1[C@@H]2CC[C@@H]2[C@H](S)[C@@H]1C(F)(F)F)[C@H]1CCO[C@@H]1O